Computed conformers of C=C[C@@H](CF)C[C@@H](C=C)C(=C)C (isolated molecules, atoms numbered as in the SMILES, hydrogens last, from a machine-learned potential, ±0.1 kcal/mol)

{"conformer": "1", "shape": "C1-C2-C3-C4 117°; C2-C3-C4-F5 -62°; C2-C3-C6-C7 64°; C3-C6-C7-C8 66°; C6-C7-C8-C9 -120°", "relative_energy_kcal_per_mol": 0.00}
{"conformer": "2", "shape": "C1-C2-C3-C4 118°; C2-C3-C4-F5 64°; C2-C3-C6-C7 65°; C3-C6-C7-C8 66°; C6-C7-C8-C9 -121°", "relative_energy_kcal_per_mol": 0.26}
{"conformer": "3", "shape": "C1-C2-C3-C4 -12°; C2-C3-C4-F5 72°; C2-C3-C6-C7 174°; C3-C6-C7-C8 177°; C6-C7-C8-C9 142°", "relative_energy_kcal_per_mol": 0.96}
{"conformer": "4", "shape": "C1-C2-C3-C4 119°; C2-C3-C4-F5 -61°; C2-C3-C6-C7 64°; C3-C6-C7-C8 71°; C6-C7-C8-C9 13°", "relative_energy_kcal_per_mol": 1.02}
{"conformer": "5", "shape": "C1-C2-C3-C4 121°; C2-C3-C4-F5 -58°; C2-C3-C6-C7 175°; C3-C6-C7-C8 179°; C6-C7-C8-C9 141°", "relative_energy_kcal_per_mol": 1.28}